**Bonds broken and formed (computed, gas phase, 298.15 K, bond dissociation enthalpies in kcal/mol, ±0.5 kcal/mol)**

2-nitroaminopyridine (O=[N+]([O-])Nc1ccccn1) + ammonia (N) → Nc1cccnc1N[N+](=O)[O-] + hydrogen ([H][H])
Broken: C-H in 2-nitroaminopyridine (O=[N+]([O-])Nc1ccccn1) 114.1, N-H in ammonia (N) 107.2
Formed: C-N in Nc1cccnc1N[N+](=O)[O-] 106.4, H-H in hydrogen ([H][H]) 104.1
ΔH = 221.3 - 210.5 = 10.8 kcal/mol